# Calculated reaction enthalpies from bond strengths (gas phase, 298.15 K, bond dissociation enthalpies in kcal/mol, from a machine-learned potential, ±0.5 kcal/mol)

NCc1cc(N)no1 + chlorine, ClCl → NCc1cc(Cl)no1 + NCl; broken C-N in NCc1cc(N)no1 109.7, Cl-Cl in chlorine, ClCl 57.8; formed C-Cl in NCc1cc(Cl)no1 97.8, N-Cl in NCl 61.3; ΔH 167.5 - 159.1 = 8.4 kcal/mol

NCc1cc([N+](=O)[O-])on1 + hydrogen sulfide, S → NCc1cc(S)on1 + O=[NH+][O-]; broken C-N in NCc1cc([N+](=O)[O-])on1 70.1, S-H in hydrogen sulfide, S 90.9; formed C-S in NCc1cc(S)on1 92.9, N-H in O=[NH+][O-] 70.4; ΔH 161.0 - 163.3 = -2.3 kcal/mol